Molecules relaxed and distorted, calculated positions (Å). Atoms in the order of the SMILES, hydrogens last

COC(=O)[C@H](O)[C@@H](O)CC(=O)O

Relaxed:
atom x y z
C1 1.263 2.087 2.724
O2 0.811 1.727 1.410
C3 -0.442 1.283 1.363
O4 -1.190 1.224 2.305
C5 -0.841 0.840 -0.032
O6 -2.201 0.511 -0.045
C7 0.042 -0.329 -0.458
O8 0.010 -1.270 0.595
C9 -0.467 -0.922 -1.762
C10 0.373 -2.080 -2.212
O11 1.177 -2.671 -1.531
O12 0.127 -2.423 -3.487
H13 2.280 2.437 2.595
H14 1.234 1.217 3.375
H15 0.632 2.869 3.136
H16 -0.667 1.673 -0.721
H17 -2.466 0.425 0.879
H18 1.059 0.052 -0.597
H19 0.565 -2.008 0.316
H20 -0.491 -0.176 -2.556
H21 -1.490 -1.275 -1.622
H22 0.683 -3.190 -3.677

4.093 eV higher:
atom x y z
C1 1.252 2.107 2.743
O2 0.796 1.729 1.406
C3 -0.467 1.224 1.286
O4 -1.224 1.346 2.435
C5 -0.870 0.774 -0.133
O6 -2.177 0.445 -0.040
C7 0.095 -0.474 -0.451
O8 -0.001 -1.222 0.597
C9 -0.480 -0.957 -1.728
C10 0.384 -2.089 -2.227
O11 1.170 -2.637 -1.641
O12 0.092 -2.453 -3.539
H13 2.404 2.416 2.611
H14 1.291 1.065 3.290
H15 0.507 2.886 3.098
H16 -0.680 1.685 -0.836
H17 -2.467 0.219 0.880
H18 1.194 0.062 -0.632
H19 0.585 -1.964 0.302
H20 -0.570 -0.161 -2.656
H21 -1.730 -1.295 -1.724
H22 0.800 -3.206 -3.670

C/N=C/CN

Relaxed:
atom x y z
C1 -0.603 0.883 1.882
N2 -0.546 0.357 0.532
C3 0.565 -0.105 0.137
C4 0.747 -0.677 -1.243
N5 -0.422 -0.685 -2.100
H6 -0.908 1.927 1.843
H7 -1.368 0.343 2.439
H8 0.349 0.806 2.415
H9 1.450 -0.111 0.787
H10 1.123 -1.698 -1.139
H11 1.548 -0.122 -1.738
H12 -0.767 0.263 -2.188
H13 -1.169 -1.180 -1.627

0.275 eV higher:
atom x y z
C1 -0.603 0.883 1.882
N2 -0.546 0.357 0.532
C3 0.635 -0.106 0.188
C4 0.747 -0.677 -1.243
N5 -0.422 -0.685 -2.100
H6 -0.908 1.927 1.843
H7 -1.368 0.343 2.439
H8 0.349 0.806 2.415
H9 1.450 -0.111 0.787
H10 1.123 -1.698 -1.139
H11 1.548 -0.122 -1.738
H12 -0.767 0.263 -2.188
H13 -1.169 -1.180 -1.627

NC1=C[C@H]([C@@H]2CO2)C1

Relaxed:
atom x y z
N1 -2.864 0.564 -0.833
C2 -1.617 0.067 -0.514
C3 -1.111 -0.791 0.391
C4 0.322 -0.531 -0.033
C5 1.208 0.119 0.981
C6 2.663 -0.008 0.932
O7 1.896 -0.760 1.877
C8 -0.279 0.460 -1.085
H9 -2.969 0.843 -1.794
H10 -3.638 0.003 -0.516
H11 -1.539 -1.425 1.153
H12 0.844 -1.384 -0.474
H13 0.787 0.994 1.468
H14 3.111 -0.597 0.141
H15 3.288 0.763 1.363
H16 0.004 1.503 -0.936
H17 -0.105 0.181 -2.124

9.782 eV higher:
atom x y z
N1 -2.914 0.639 -0.802
C2 -1.752 -0.005 -0.426
C3 -1.129 -0.714 0.344
C4 0.278 -0.580 -0.044
C5 1.380 0.331 0.931
C6 2.823 -0.029 0.964
O7 1.863 -0.541 1.609
C8 -0.248 0.363 -1.226
H9 -2.918 0.775 -1.783
H10 -3.559 0.021 -0.701
H11 -1.365 -1.613 1.288
H12 0.952 -1.235 -0.350
H13 0.738 0.852 1.539
H14 3.205 -0.582 0.167
H15 3.283 0.725 1.360
H16 0.022 1.467 -0.984
H17 -0.084 0.087 -1.939